Bond lengths and angles, calculated (isolated molecules, atoms numbered as in the SMILES, hydrogens last)

CC(C)C(=O)/C=C/[C@@H](O)C1CC1:

bond: length (Å)
- C1-C2: 1.532
- C2-C3: 1.518
- C2-C4: 1.517
- C4=O5: 1.216
- C4-C6: 1.488
- C6=C7: 1.334
- C7-C8: 1.492
- C8-O9: 1.417
- C8-C10: 1.506
- C10-C11: 1.498
- C11-C12: 1.504
- C12-C10: 1.505

angle: value (degrees)
- C1-C2-C3: 111.5
- C1-C2-C4: 108.8
- C3-C2-C4: 111.7
- C2-C4-O5: 122.0
- C2-C4-C6: 116.0
- O5-C4-C6: 122.0
- C4-C6-C7: 120.6
- C6-C7-C8: 125.0
- C7-C8-O9: 109.1
- C7-C8-C10: 111.0
- O9-C8-C10: 111.7
- C8-C10-C11: 118.9
- C8-C10-C12: 118.2
- C11-C10-C12: 60.1

CC(C)C(=O)/C=C\[C@@H](O)C1CC1:

bond: length (Å)
- C1-C2: 1.532
- C2-C3: 1.518
- C2-C4: 1.515
- C4=O5: 1.221
- C4-C6: 1.481
- C6=C7: 1.341
- C7-C8: 1.513
- C8-O9: 1.417
- C8-C10: 1.497
- C10-C11: 1.495
- C11-C12: 1.505
- C12-C10: 1.503

angle: value (degrees)
- C1-C2-C3: 111.6
- C1-C2-C4: 109.1
- C3-C2-C4: 111.7
- C2-C4-O5: 121.5
- C2-C4-C6: 116.3
- O5-C4-C6: 122.2
- C4-C6-C7: 124.4
- C6-C7-C8: 126.0
- C7-C8-O9: 110.9
- C7-C8-C10: 110.8
- O9-C8-C10: 108.4
- C8-C10-C11: 118.9
- C8-C10-C12: 118.2
- C11-C10-C12: 60.3

C=C[C@@H](Br)Cc1ccc(Cl)cc1:

bond: length (Å)
- C1=C2: 1.331
- C2-C3: 1.487
- C3-Br4: 1.969
- C3-C5: 1.528
- C5-C6: 1.505
- C6:C7: 1.395
- C7:C8: 1.389
- C8:C9: 1.388
- C9-Cl10: 1.731
- C9:C11: 1.388
- C11:C12: 1.390
- C12:C6: 1.393

angle: value (degrees)
- C1-C2-C3: 123.3
- C2-C3-Br4: 108.2
- C2-C3-C5: 113.8
- Br4-C3-C5: 108.3
- C3-C5-C6: 110.5
- C5-C6-C7: 120.1
- C5-C6-C12: 121.3
- C7-C6-C12: 118.5
- C6-C7-C8: 121.2
- C7-C8-C9: 119.0
- C8-C9-Cl10: 119.4
- C8-C9-C11: 121.0
- Cl10-C9-C11: 119.5
- C9-C11-C12: 119.1